# Computed geometry (gas phase, Å, at the energy minimum)

## N#CCCC(=O)/N=C\F, C5H5FN2O

Rotational constants (GHz): 3.684, 0.741, 0.682

14
N#CCCC(=O)/N=C\F C5H5FN2O
N -0.7462 -3.7915 -0.3823
C -0.1263 -2.8430 -0.1546
C 0.6246 -1.6226 0.1347
C -0.2997 -0.4113 0.1712
C 0.4700 0.8482 0.4755
O 1.6580 0.8903 0.6533
N -0.3510 1.9895 0.6321
C -0.5796 2.7579 -0.3209
F -0.1032 2.5689 -1.5580
H 1.3946 -1.4900 -0.6226
H 1.1355 -1.7377 1.0887
H -1.0803 -0.5299 0.9227
H -0.8092 -0.2774 -0.7851
H -1.1872 3.6486 -0.2546

## N#CCCC(=O)/N=C/c1ccc(C#N)cc1, C12H9N3O

Rotational constants (GHz): 2.099, 0.155, 0.148

25
N#CCCC(=O)/N=C/c1ccc(C#N)cc1 C12H9N3O
N -1.5479 -6.2483 1.5218
C -1.5797 -5.1305 1.8145
C -1.6045 -3.7092 2.1550
C -1.1571 -2.8523 0.9773
C -1.1665 -1.3894 1.3307
O -1.5658 -0.9594 2.3871
N -0.7132 -0.5609 0.2754
C 0.0138 0.4280 0.6287
C 0.5206 1.4090 -0.3323
C 1.3175 2.4552 0.1317
C 1.8109 3.4064 -0.7493
C 1.5030 3.3052 -2.1056
C 2.0123 4.2823 -3.0245
N 2.4245 5.0709 -3.7654
C 0.7041 2.2574 -2.5789
C 0.2169 1.3136 -1.6938
H -2.6115 -3.4338 2.4619
H -0.9571 -3.5413 3.0140
H -0.1538 -3.1235 0.6444
H -1.8075 -2.9930 0.1133
H 0.2848 0.5781 1.6766
H 1.5491 2.5247 1.1860
H 2.4289 4.2193 -0.3984
H 0.4769 2.1959 -3.6329
H -0.3988 0.4952 -2.0372